Conformers, computed (gas phase, atoms numbered as in the SMILES, hydrogens last, from a machine-learned potential, ±0.4 kJ/mol):

CS(=O)(=O)[C@H]1CC[C@@H]2OCCC[C@@H]12

conformer: shape | energy above the lowest (kJ/mol)
1: C1-S2-C5-C6 60°; C7 on C8 equatorial; C5 on C13 equatorial | 0.00
2: C1-S2-C5-C6 167°; C7 on C8 equatorial; C5 on C13 equatorial | 2.33
3: C1-S2-C5-C6 -62°; C7 on C8 equatorial; C5 on C13 equatorial | 9.02
4: C1-S2-C5-C6 58° | 27.37

CS(=O)(=O)[C@H]1CC[C@@H]2SCCC[C@@H]12

1: C1-S2-C5-C6 59°; C7 on C8 equatorial; C5 on C13 equatorial | 0.00
2: C1-S2-C5-C6 165°; C7 on C8 equatorial; C5 on C13 equatorial | 3.54
3: C1-S2-C5-C6 -63°; C7 on C8 equatorial; C5 on C13 equatorial | 9.26
4: C1-S2-C5-C6 58° | 22.05
5: C1-S2-C5-C6 60° | 27.36